Relaxed molecules: computed positions (nm); atoms in no particular order

H1: at (0.0156, 0.0047, 0.1619)
O2: at (-0.0153, -0.2810, -0.0412)
H3: at (0.1873, 0.1793, 0.2314)
H4: at (0.1279, -0.0637, 0.0457)
H5: at (0.1418, 0.1564, -0.0707)
H6: at (0.2600, 0.2837, 0.1095)
H7: at (0.3028, 0.1129, 0.1163)
C8: at (-0.2454, -0.1932, -0.1352)
H9: at (-0.3216, -0.1175, -0.1180)
C10: at (0.0498, 0.0115, 0.0584)
C11: at (0.2208, 0.1838, 0.1278)
H12: at (-0.1940, -0.1769, -0.2297)
H13: at (-0.0337, -0.0191, -0.1397)
C14: at (0.1068, 0.1504, 0.0327)
H15: at (-0.1497, 0.0464, -0.0211)
H16: at (0.0273, 0.2247, 0.0430)
C17: at (-0.0652, -0.0215, -0.0352)
H18: at (-0.2902, -0.2922, -0.1336)
S19: at (-0.1247, -0.1886, -0.0024)

SMILES: CCCC[S@@](C)=O

---

O1: at (0.0498, 0.1906, -0.0119)
H2: at (-0.1389, 0.0707, 0.1557)
C3: at (0.0159, -0.0519, -0.1456)
S4: at (-0.0865, 0.1701, -0.0492)
H5: at (-0.2846, 0.1213, 0.0639)
O6: at (-0.1010, 0.0267, -0.1154)
C7: at (-0.1841, 0.1483, 0.0949)
S8: at (0.0311, -0.1571, 0.1137)
H9: at (-0.1847, 0.2441, 0.1462)
H10: at (-0.0776, -0.2331, -0.0797)
C11: at (0.0159, -0.1794, -0.0645)
H12: at (0.0095, -0.0749, -0.2518)
H13: at (0.0972, -0.2431, -0.0999)
H14: at (0.2220, -0.0816, 0.2286)
H15: at (0.1050, 0.0077, -0.1275)
H16: at (0.2682, -0.1501, 0.0721)
C17: at (0.1964, -0.0860, 0.1230)
O18: at (-0.1517, 0.2631, -0.1345)
H19: at (0.1983, 0.0146, 0.0818)

SMILES: CSCCOS(C)(=O)=O

---

H1: at (0.2443, -0.1832, -0.0597)
H2: at (-0.1949, -0.0523, 0.1737)
C3: at (-0.1756, 0.0263, -0.1433)
C4: at (-0.2554, 0.0057, -0.0358)
C5: at (-0.1680, -0.0289, 0.0722)
H6: at (-0.3625, 0.0142, -0.0336)
C7: at (0.2118, 0.0226, 0.0342)
C8: at (0.2764, 0.1469, 0.0311)
C9: at (0.2040, -0.1016, -0.0029)
C10: at (-0.0421, -0.0265, 0.0215)
N11: at (0.3277, 0.2509, 0.0314)
O12: at (-0.0448, 0.0071, -0.1103)
H13: at (-0.1946, 0.0541, -0.2452)
H14: at (0.0844, -0.0826, 0.1854)
C15: at (0.0896, -0.0528, 0.0814)

SMILES: N#CC1=C[C@@H]1c1ccco1

---

H1: at (0.0646, 0.2990, 0.3193)
H2: at (0.1001, 0.0475, 0.0892)
C3: at (0.0161, 0.0839, 0.0298)
H4: at (0.1511, 0.4283, 0.2415)
H5: at (0.1747, -0.1521, 0.0264)
C6: at (-0.1258, -0.2469, -0.1147)
H7: at (0.0565, 0.1311, -0.0598)
C8: at (-0.0785, -0.0294, -0.0073)
H9: at (-0.1744, -0.2822, -0.0236)
C10: at (0.0895, -0.2168, 0.0056)
C11: at (-0.0146, -0.1474, -0.0820)
C12: at (0.0376, 0.3172, 0.1166)
H13: at (0.0886, -0.1869, -0.2678)
H14: at (0.0460, -0.2473, 0.1008)
O15: at (0.0595, 0.3796, 0.0145)
N16: at (0.0933, 0.3466, 0.2359)
H17: at (-0.0215, -0.0491, -0.2755)
Cl18: at (-0.1068, 0.1349, 0.2687)
H19: at (-0.1588, 0.0115, -0.0695)
H20: at (-0.1256, -0.0681, 0.0834)
H21: at (-0.2018, -0.2008, -0.1780)
H22: at (0.1274, -0.3060, -0.0443)
H23: at (-0.0857, -0.3336, -0.1675)
C24: at (0.0506, -0.1011, -0.2122)
H25: at (0.1344, -0.0339, -0.1938)
H26: at (-0.1436, 0.2269, 0.0567)
C27: at (-0.0531, 0.1950, 0.1079)

SMILES: CC(C)(C)CC[C@@H](Cl)C(N)=O

---

C1: at (-0.1756, -0.2755, 0.1384)
H2: at (-0.3483, -0.1629, 0.2150)
H3: at (0.0436, 0.3433, -0.0770)
H4: at (0.1368, -0.1125, -0.0573)
H5: at (0.0189, -0.3126, 0.0384)
H6: at (-0.2019, -0.3758, 0.1681)
H7: at (0.1983, 0.2584, 0.1023)
C8: at (0.0645, -0.0350, -0.0295)
C9: at (0.1011, 0.2527, -0.0945)
H10: at (0.1685, 0.0244, 0.1558)
C11: at (-0.0463, -0.1076, 0.0424)
H12: at (-0.0100, 0.1993, -0.2763)
C13: at (0.1488, 0.1924, 0.0324)
C14: at (0.1328, 0.0631, 0.0612)
C15: at (0.0138, 0.0294, -0.1553)
Br16: at (0.2586, 0.3253, -0.1925)
C17: at (-0.0565, -0.2413, 0.0685)
S18: at (-0.1831, -0.0225, 0.1036)
H19: at (-0.0403, -0.0347, -0.2237)
C20: at (0.0296, 0.1587, -0.1843)
C21: at (-0.2536, -0.1665, 0.1640)

SMILES: Br[C@H]1C=C[C@H](c2cccs2)C=C1

---

C1: at (-0.2160, -0.0778, 0.0370)
C2: at (-0.1477, -0.3392, 0.2925)
C3: at (-0.1355, -0.1207, -0.0685)
H4: at (0.0040, -0.2699, -0.1348)
H5: at (-0.0358, -0.0582, -0.2479)
H6: at (0.3565, 0.2942, -0.0545)
H7: at (0.2540, 0.2538, 0.1713)
C8: at (0.1542, 0.2242, -0.0192)
H9: at (-0.0943, 0.2724, -0.1219)
H10: at (-0.2820, -0.1160, 0.2378)
C11: at (-0.0596, -0.2366, -0.0538)
H12: at (0.2238, 0.0848, 0.1310)
C13: at (-0.1325, -0.0446, -0.1986)
C14: at (-0.1440, -0.2655, 0.1695)
H15: at (-0.2738, 0.0128, 0.0259)
C16: at (-0.0631, 0.1689, -0.1264)
C17: at (0.1821, 0.1856, 0.1260)
H18: at (-0.0044, -0.3989, 0.0760)
C19: at (-0.2203, -0.1493, 0.1556)
H20: at (0.0846, 0.0248, -0.0834)
C21: at (-0.0636, -0.3094, 0.0643)
H22: at (0.1106, 0.3244, -0.0208)
H23: at (0.0908, 0.1870, 0.1852)
H24: at (-0.2102, -0.0823, -0.2651)
H25: at (0.2659, 0.2587, -0.2021)
O26: at (-0.1609, 0.0930, -0.1838)
C27: at (0.2839, 0.2266, -0.0997)
C28: at (0.0555, 0.1291, -0.0803)
N29: at (-0.1505, -0.3986, 0.3919)
H30: at (0.3285, 0.1270, -0.1029)

SMILES: CC(C)/C=C/OCc1ccc(C#N)cc1

---

H1: at (-0.2679, -0.0319, -0.3456)
H2: at (0.0228, -0.0330, -0.1673)
H3: at (0.3665, 0.0148, 0.2265)
H4: at (-0.0693, -0.1471, -0.0693)
O5: at (-0.1569, 0.0306, 0.1108)
C6: at (-0.0635, -0.0432, -0.1018)
C7: at (-0.0474, 0.0444, 0.0236)
C8: at (0.2970, -0.0687, 0.2208)
O9: at (-0.2863, 0.0439, -0.1319)
H10: at (0.2733, -0.1007, 0.3221)
H11: at (-0.2357, 0.0500, 0.0580)
N12: at (-0.0232, 0.2949, -0.0581)
C13: at (0.1754, -0.0292, 0.1507)
H14: at (0.3461, -0.1511, 0.1693)
C15: at (-0.0329, 0.1863, -0.0199)
O16: at (-0.1831, -0.0533, -0.3048)
C17: at (0.0742, 0.0045, 0.0949)
C18: at (-0.1892, -0.0111, -0.1781)

SMILES: CC#C[C@@](O)(C#N)CC(=O)O

---

O1: at (-0.0907, -0.3107, 0.1578)
C2: at (0.0487, 0.0865, -0.0762)
H3: at (-0.0133, 0.4010, -0.0527)
N4: at (-0.1650, -0.0582, 0.0672)
H5: at (0.0343, -0.0832, 0.1343)
H6: at (0.1375, 0.3878, -0.1429)
C7: at (0.0827, 0.3501, -0.0568)
C8: at (-0.0385, -0.2637, 0.0434)
O9: at (-0.0068, -0.3330, -0.0492)
H10: at (-0.0415, -0.0832, -0.1629)
H11: at (0.1386, 0.3753, 0.0331)
H12: at (0.1215, -0.1093, -0.1054)
C13: at (0.0639, 0.2057, -0.0670)
C14: at (-0.0260, -0.1128, 0.0486)
O15: at (-0.1756, 0.0125, 0.1637)
H16: at (-0.0983, -0.4065, 0.1478)
C17: at (0.0282, -0.0580, -0.0829)

SMILES: CC#CC[C@@H](N=O)C(=O)O